Calculated reaction thermochemistry (gas phase, 298.15 K, from a machine-learned potential, ±0.03 eV)

reaction: type, heat of reaction (eV), Gibbs energy of reaction (eV)
- CC(C)(C)CC=CC(=O)CO + hydrogen chloride (Cl) → CC(C)(C)CC=CC(=O)CCl + water (O): reverse of the exchange of chlorine for hydroxyl, -0.051, -0.071
- neopentane (CC(C)(C)C) + CC=CC(=O)CCl → CC(C)(C)CC=CC(=O)CCl + methane (C): reverse of the exchange of groups with methane, -0.095, -0.026
- CC(C)(C)CCCC(=O)CCl → CC(C)(C)CC=CC(=O)CCl + hydrogen ([H][H]): reverse of the hydrogenation of the C=C bond, 1.142, 0.768
- CC(C)(C)CC=CC(=O)C(Cl)Cl + hydrogen chloride (Cl) → CC(C)(C)CC=CC(=O)CCl + chlorine (ClCl): reverse of the chlorination of a saturated carbon, 1.130, 1.105
- CC(C)(C)CCC(O)C(=O)CCl → CC(C)(C)CC=CC(=O)CCl + water (O): reverse of the addition of water to the C=C bond, 0.361, -0.139
- CC(C)(C)CCC(Br)C(=O)CCl → CC(C)(C)CC=CC(=O)CCl + hydrogen bromide (Br): reverse of the addition of hydrogen bromide to the C=C bond, 0.548, 0.074
- CC(C)(C)CC(Br)CC(=O)CCl → CC(C)(C)CC=CC(=O)CCl + hydrogen bromide (Br): reverse of the addition of hydrogen bromide to the C=C bond, 0.567, 0.075
- CC(C)(C)CC1CC=CCC1C(=O)CCl → CC(C)(C)CC=CC(=O)CCl + 1,3-butadiene (C=CC=C): reverse of the Diels-Alder reaction with 1,3-butadiene, 1.548, 0.862